# Conformers (calculated, gas phase, atoms numbered as in the SMILES, hydrogens last, from a machine-learned potential, ±0.1 kcal/mol)

## O=C[C@@H](/C=C/B(O)O)c1ccc(C(F)(F)F)cc1

| conformer | shape | ΔE (kcal/mol) |
| --- | --- | --- |
| 1 | O1-C2-C3-C4 -12°; C2-C3-C4-C5 -126°; C4-C5-B6-O7 -11°; C5-B6-O7-H23 -4°; C5-B6-O8-H24 180° | 0.00 |
| 2 | O1-C2-C3-C4 -6°; C2-C3-C4-C5 -123°; C4-C5-B6-O7 2°; C5-B6-O7-H23 -179°; C5-B6-O8-H24 1° | 0.20 |
| 3 | O1-C2-C3-C4 118°; C2-C3-C4-C5 -111°; C4-C5-B6-O7 179°; C5-B6-O7-H23 0°; C5-B6-O8-H24 -180° | 0.30 |

## O=C[C@@H](/C=C\B(O)O)c1ccc(C(F)(F)F)cc1

| conformer | shape | ΔE (kcal/mol) |
| --- | --- | --- |
| 1 | O1-C2-C3-C4 -7°; C2-C3-C4-C5 -138°; C4-C5-B6-O7 177°; C5-B6-O7-H23 -1°; C5-B6-O8-H24 180° | 0.00 |
| 2 | O1-C2-C3-C4 -117°; C2-C3-C4-C5 -86°; C4-C5-B6-O7 7°; C5-B6-O7-H23 -180°; C5-B6-O8-H24 1° | 0.56 |
| 3 | O1-C2-C3-C4 132°; C2-C3-C4-C5 -132°; C4-C5-B6-O7 -3°; C5-B6-O7-H23 -180°; C5-B6-O8-H24 -1° | 1.76 |
| 4 | O1-C2-C3-C4 113°; C2-C3-C4-C5 79°; C4-C5-B6-O7 143°; C5-B6-O7-H23 -2°; C5-B6-O8-H24 178° | 3.66 |
| 5 | O1-C2-C3-C4 130°; C2-C3-C4-C5 -131°; C4-C5-B6-O7 174°; C5-B6-O7-H23 179°; C5-B6-O8-H24 180° | 4.03 |

## O=C[C@@H](/C=C/Br)C(=O)O

| conformer | shape | ΔE (kcal/mol) |
| --- | --- | --- |
| 1 | O1-C2-C3-C4 111°; C2-C3-C4-C5 -111°; C2-C3-C7-O8 -55°; C3-C7-O9-H14 180° | 0.00 |
| 2 | O1-C2-C3-C4 102°; C2-C3-C4-C5 95°; C2-C3-C7-O8 -48°; C3-C7-O9-H14 180° | 0.06 |
| 3 | O1-C2-C3-C4 0°; C2-C3-C4-C5 -118°; C2-C3-C7-O8 -113°; C3-C7-O9-H14 -178° | 0.39 |
| 4 | O1-C2-C3-C4 104°; C2-C3-C4-C5 -16°; C2-C3-C7-O8 -2°; C3-C7-O9-H14 -180° | 1.11 |
| 5 | O1-C2-C3-C4 -96°; C2-C3-C4-C5 -115°; C2-C3-C7-O8 154°; C3-C7-O9-H14 11°; hydrogen bond O9-H···O1 1.79 Å | 1.28 |

14
O=C[C@@H](/C=C/Br)C(=O)O conformer 1, 0.00 kcal/mol
O 0.9561 1.9100 1.7069
C 0.9531 0.7829 1.2894
C -0.1377 0.2516 0.3629
C 0.4695 0.0126 -0.9945
C 0.1443 0.7630 -2.0408
Br 0.9048 0.5070 -3.7378
C -0.6390 -1.0628 0.9155
O 0.0732 -2.0017 1.1560
O -1.9651 -1.0610 1.1136
H 1.7503 0.0624 1.5329
H -0.9373 0.9859 0.3158
H 1.1940 -0.7871 -1.0795
H -0.5715 1.5699 -2.0027
H -2.1947 -1.9328 1.4622

14
O=C[C@@H](/C=C/Br)C(=O)O conformer 2, 0.06 kcal/mol
O 2.5881 0.1540 -1.2591
C 1.3911 0.2027 -1.1617
C 0.6349 -0.3888 0.0259
C 0.2678 0.7726 0.9243
C -0.8995 1.4073 0.8907
Br -1.2557 2.8790 2.0016
C -0.5793 -1.1326 -0.4636
O -1.3695 -0.6991 -1.2626
O -0.6838 -2.3480 0.0932
H 0.7547 0.7124 -1.9025
H 1.3017 -1.0646 0.5549
H 1.0555 1.1149 1.5822
H -1.7200 1.1400 0.2434
H -1.4860 -2.7497 -0.2667

14
O=C[C@@H](/C=C/Br)C(=O)O conformer 3, 0.39 kcal/mol
O 1.6742 -0.7699 1.6716
C 1.5833 -0.0505 0.7139
C 0.3193 0.0422 -0.1440
C -0.7683 -0.8571 0.3441
C -1.2370 -1.8419 -0.4104
Br -2.5991 -2.9996 0.1650
C -0.1190 1.4938 -0.1829
O -1.1179 1.9347 0.3101
O 0.7907 2.2503 -0.8309
H 2.4145 0.5953 0.3898
H 0.6287 -0.2182 -1.1604
H -1.1573 -0.6802 1.3364
H -0.8819 -2.0598 -1.4067
H 0.4697 3.1608 -0.7955

14
O=C[C@@H](/C=C/Br)C(=O)O conformer 4, 1.11 kcal/mol
O -1.4462 -1.9655 1.0642
C -1.0197 -0.8409 0.9943
C 0.2601 -0.4972 0.2597
C -0.0214 0.1611 -1.0720
C -1.2130 0.1289 -1.6582
Br -1.5223 0.9423 -3.3226
C 1.1130 0.4070 1.1241
O 0.8006 0.8178 2.2090
O 2.2860 0.6922 0.5330
H -1.5547 0.0105 1.4404
H 0.8213 -1.4197 0.0913
H 0.8091 0.6633 -1.5495
H -2.0851 -0.3635 -1.2555
H 2.7722 1.2636 1.1418

## O=C[C@@H](/C=C\Br)c1ccc(C(F)(F)F)cc1

| conformer | shape | ΔE (kcal/mol) |
| --- | --- | --- |
| 1 | O1-C2-C3-C4 -10°; C2-C3-C4-C5 -148°; C2-C3-C7-C8 126°; C9-C10-C11-F12 96° | 0.00 |
| 2 | O1-C2-C3-C4 -8°; C2-C3-C4-C5 -146°; C2-C3-C7-C8 -52°; C9-C10-C11-F12 -161° | 0.02 |
| 3 | O1-C2-C3-C4 -9°; C2-C3-C4-C5 -145°; C2-C3-C7-C8 128°; C9-C10-C11-F12 -39° | 0.03 |
| 4 | O1-C2-C3-C4 -121°; C2-C3-C4-C5 -91°; C2-C3-C7-C8 124°; C9-C10-C11-F12 91° | 1.05 |

## O=C[C@@H](/C=C/C(=O)O)CF

| conformer | shape | ΔE (kcal/mol) |
| --- | --- | --- |
| 1 | O1-C2-C3-C4 -130°; C2-C3-C4-C5 127°; C4-C5-C6-O7 -1°; C5-C6-O8-H15 180°; C2-C3-C9-F10 171° | 0.00 |
| 2 | O1-C2-C3-C4 147°; C2-C3-C4-C5 -115°; C4-C5-C6-O7 0°; C5-C6-O8-H15 180°; C2-C3-C9-F10 -61° | 0.57 |
| 3 | O1-C2-C3-C4 -3°; C2-C3-C4-C5 -131°; C4-C5-C6-O7 2°; C5-C6-O8-H15 180°; C2-C3-C9-F10 58° | 0.65 |
| 4 | O1-C2-C3-C4 -8°; C2-C3-C4-C5 -137°; C4-C5-C6-O7 -179°; C5-C6-O8-H15 -180°; C2-C3-C9-F10 57° | 0.71 |
| 5 | O1-C2-C3-C4 10°; C2-C3-C4-C5 131°; C4-C5-C6-O7 178°; C5-C6-O8-H15 179°; C2-C3-C9-F10 59° | 1.39 |

17
O=C[C@@H](/C=C/C(=O)O)CF conformer 1, 0.00 kcal/mol
O -2.4622 0.3317 -2.0814
C -2.0779 -0.3528 -1.1672
C -1.3254 0.1915 0.0321
C -0.0920 -0.6346 0.2425
C 1.1511 -0.1662 0.3547
C 2.2657 -1.1191 0.5445
O 2.1649 -2.3169 0.6269
O 3.4488 -0.4780 0.6177
C -1.0995 1.6791 -0.1163
F -0.6009 2.1912 1.0724
H -2.2571 -1.4419 -1.1562
H -1.9840 0.0205 0.8943
H -0.2266 -1.7102 0.3010
H 1.3917 0.8857 0.3365
H 4.1191 -1.1609 0.7460
H -0.3823 1.8937 -0.9072
H -2.0333 2.1873 -0.3402

17
O=C[C@@H](/C=C/C(=O)O)CF conformer 2, 0.57 kcal/mol
O -2.4530 2.0145 -1.0115
C -1.3696 1.4947 -1.0987
C -0.5921 1.0221 0.1213
C 0.2170 -0.1956 -0.1872
C 0.0007 -1.3879 0.3700
C 0.8496 -2.5423 0.0054
O 1.7604 -2.5280 -0.7819
O 0.4768 -3.6521 0.6752
C 0.2860 2.1711 0.6026
F 1.1727 2.5238 -0.4041
H -0.8803 1.3549 -2.0761
H -1.3230 0.8185 0.9057
H 1.0220 -0.1011 -0.9078
H -0.7855 -1.5565 1.0927
H 1.0715 -4.3553 0.3857
H -0.3221 3.0436 0.8354
H 0.8690 1.8755 1.4730

17
O=C[C@@H](/C=C/C(=O)O)CF conformer 3, 0.65 kcal/mol
O -0.6704 -0.6044 2.6874
C 0.3924 -0.8692 2.1837
C 0.7622 -0.4983 0.7589
C -0.3660 0.1721 0.0460
C -0.7826 -0.1828 -1.1694
C -1.8868 0.5527 -1.8220
O -2.4598 1.5113 -1.3731
O -2.1893 0.0127 -3.0212
C 1.9840 0.4183 0.7756
F 3.0326 -0.2214 1.4162
H 1.1758 -1.3967 2.7493
H 1.0547 -1.4174 0.2436
H -0.8598 0.9977 0.5447
H -0.3480 -1.0102 -1.7130
H -2.9124 0.5418 -3.3805
H 2.2985 0.6507 -0.2397
H 1.7750 1.3431 1.3134

17
O=C[C@@H](/C=C/C(=O)O)CF conformer 4, 0.71 kcal/mol
O -2.7671 -0.2676 0.0425
C -2.0329 -0.8365 0.8115
C -0.5241 -0.6672 0.8129
C -0.0473 0.1237 -0.3622
C 1.0301 -0.2104 -1.0750
C 1.5300 0.5785 -2.2165
O 2.4943 0.2702 -2.8708
O 0.8061 1.6886 -2.4640
C -0.1023 0.0334 2.1040
F -0.5497 -0.6938 3.1946
H -2.4307 -1.5113 1.5846
H -0.0740 -1.6632 0.8218
H -0.6092 1.0116 -0.6205
H 1.6081 -1.0996 -0.8634
H 1.2205 2.1109 -3.2261
H 0.9821 0.1003 2.1614
H -0.5341 1.0324 2.1651

## O=C[C@@H](/C=C/C(=O)O)CO

| conformer | shape | ΔE (kcal/mol) |
| --- | --- | --- |
| 1 | O1-C2-C3-C4 -122°; C2-C3-C4-C5 -114°; C4-C5-C6-O7 179°; C5-C6-O8-H15 179°; C2-C3-C9-O10 61°; hydrogen bond O10-H···O1 2.19 Å | 0.00 |
| 2 | O1-C2-C3-C4 -129°; C2-C3-C4-C5 120°; C4-C5-C6-O7 0°; C5-C6-O8-H15 180°; C2-C3-C9-O10 -61°; hydrogen bond O10-H···O1 2.19 Å | 0.05 |
| 3 | O1-C2-C3-C4 -125°; C2-C3-C4-C5 29°; C4-C5-C6-O7 -179°; C5-C6-O8-H15 -180°; C2-C3-C9-O10 63°; hydrogen bond O10-H···O1 2.21 Å | 0.29 |
| 4 | O1-C2-C3-C4 -129°; C2-C3-C4-C5 121°; C4-C5-C6-O7 -179°; C5-C6-O8-H15 180°; C2-C3-C9-O10 -61°; hydrogen bond O10-H···O1 2.20 Å | 0.69 |
| 5 | O1-C2-C3-C4 9°; C2-C3-C4-C5 143°; C4-C5-C6-O7 -2°; C5-C6-O8-H15 180°; C2-C3-C9-O10 -59° | 2.19 |

18
O=C[C@@H](/C=C/C(=O)O)CO conformer 1, 0.00 kcal/mol
O 1.4126 -0.6865 2.6027
C 0.8160 0.1160 1.9246
C -0.2528 -0.2588 0.9167
C 0.1506 0.2553 -0.4319
C -0.5088 1.2124 -1.0893
C -0.1153 1.7080 -2.4217
O -0.7230 2.5536 -3.0279
O 0.9988 1.1221 -2.9077
C -0.4840 -1.7682 0.8968
O -0.9308 -2.2528 2.1420
H 1.0346 1.1941 2.0079
H -1.1704 0.2469 1.2335
H 1.0285 -0.1884 -0.8880
H -1.3931 1.6808 -0.6804
H 1.1485 1.5161 -3.7756
H 0.4361 -2.2691 0.5818
H -1.2601 -2.0004 0.1703
H -0.1870 -2.1810 2.7461

18
O=C[C@@H](/C=C/C(=O)O)CO conformer 2, 0.05 kcal/mol
O 3.0624 -0.1597 -0.2470
C 2.2277 0.3033 0.4932
C 0.9229 -0.3911 0.8275
C -0.2040 0.5721 0.5889
C -1.2081 0.3964 -0.2710
C -2.2482 1.4412 -0.3824
O -2.2883 2.4705 0.2440
O -3.1822 1.1072 -1.2950
C 0.8152 -1.7400 0.1292
O 0.8398 -1.6392 -1.2790
H 2.3840 1.2868 0.9683
H 0.9662 -0.5670 1.9117
H -0.1940 1.4936 1.1627
H -1.2898 -0.4697 -0.9095
H -3.8182 1.8334 -1.3070
H -0.1310 -2.2092 0.3932
H 1.6216 -2.3842 0.4870
H 1.7240 -1.3444 -1.5148

18
O=C[C@@H](/C=C/C(=O)O)CO conformer 3, 0.29 kcal/mol
O 2.6025 0.8745 0.4901
C 1.6334 1.0413 -0.2133
C 0.2144 1.0652 0.3020
C -0.6466 0.0734 -0.4230
C -0.1858 -1.0631 -0.9539
C -1.0479 -2.0573 -1.6199
O -0.6395 -3.0875 -2.0926
O -2.3506 -1.7072 -1.6531
C 0.1677 0.8277 1.8137
O 0.8307 1.8431 2.5295
H 1.7502 1.1926 -1.2998
H -0.1674 2.0726 0.1037
H -1.7072 0.2817 -0.4747
H 0.8602 -1.3383 -0.9246
H -2.8064 -2.4293 -2.1021
H -0.8683 0.8292 2.1479
H 0.5924 -0.1568 2.0267
H 1.7679 1.7384 2.3434

18
O=C[C@@H](/C=C/C(=O)O)CO conformer 4, 0.69 kcal/mol
O -2.1446 2.1552 0.1806
C -1.9767 1.0127 -0.1735
C -1.0928 0.0258 0.5617
C -0.1548 -0.6082 -0.4267
C 1.1776 -0.5572 -0.3655
C 2.0441 -1.2133 -1.3617
O 3.2484 -1.1904 -1.3251
O 1.3636 -1.8547 -2.3387
C -0.4516 0.6610 1.7881
O 0.3794 1.7577 1.4729
H -2.4755 0.6291 -1.0802
H -1.7768 -0.7651 0.9018
H -0.6132 -1.1420 -1.2514
H 1.7037 -0.0180 0.4075
H 2.0353 -2.2339 -2.9179
H -1.2420 0.9579 2.4810
H 0.1756 -0.0737 2.2902
H -0.1997 2.4570 1.1570